Effects of one substituent, calculated (gas phase, 298.15 K, ±2 kJ/mol):

Bond dissociation enthalpy

substituent: molecule, product, bond dissociation enthalpy (kJ/mol)
- vinyl: C=CC1CN(CO)CCO1, C=C[C]1CN(CO)CCO1 + [H], 346.4
- phenyl: OCN1CCOC(c2ccccc2)C1, OCN1CCO[C](c2ccccc2)C1 + [H], 362.5
- ethynyl: C#CC1CN(CO)CCO1, C#C[C]1CN(CO)CCO1 + [H], 362.5
- cyano: N#CC1CN(CO)CCO1, N#C[C]1CN(CO)CCO1 + [H], 373.6
- methylthio: CSC1CN(CO)CCO1, CS[C]1CN(CO)CCO1 + [H], 387.1
- cyclopropyl: OCN1CCOC(C2CC2)C1, OCN1CCO[C](C2CC2)C1 + [H], 393.0
- dimethylamino: CN(C)C1CN(CO)CCO1, CN(C)[C]1CN(CO)CCO1 + [H], 393.4
- mercapto: OCN1CCOC(S)C1, OCN1CCO[C](S)C1 + [H], 395.0
- acetamido: CC(=O)NC1CN(CO)CCO1, CC(=O)N[C]1CN(CO)CCO1 + [H], 395.3
- methylsulfonyl: CS(=O)(=O)C1CN(CO)CCO1, CS(=O)(=O)[C]1CN(CO)CCO1 + [H], 398.1
- hydroxy: OCN1CCOC(O)C1, OCN1CCO[C](O)C1 + [H], 399.3
- methoxy: COC1CN(CO)CCO1, CO[C]1CN(CO)CCO1 + [H], 399.5
- amino: NC1CN(CO)CCO1, N[C]1CN(CO)CCO1 + [H], 399.5
- benzyl: OCN1CCOC(Cc2ccccc2)C1, OCN1CCO[C](Cc2ccccc2)C1 + [H], 401.0
- tert-butyl: CC(C)(C)C1CN(CO)CCO1, CC(C)(C)[C]1CN(CO)CCO1 + [H], 401.4
- methyl: CC1CN(CO)CCO1, C[C]1CN(CO)CCO1 + [H], 401.5
- aminomethyl: NCC1CN(CO)CCO1, NC[C]1CN(CO)CCO1 + [H], 401.6
- isopropyl: CC(C)C1CN(CO)CCO1, CC(C)[C]1CN(CO)CCO1 + [H], 402.0
- ethyl: CCC1CN(CO)CCO1, CC[C]1CN(CO)CCO1 + [H], 402.6
- trifluoromethyl: OCN1CCOC(C(F)(F)F)C1, OCN1CCO[C](C(F)(F)F)C1 + [H], 403.8
- hydroxymethyl: OCC1CN(CO)CCO1, OC[C]1CN(CO)CCO1 + [H], 404.6
- chloro: OCN1CCOC(Cl)C1, OCN1CCO[C](Cl)C1 + [H], 405.2
- H: OCN1CCOCC1, OCN1C[CH]OCC1 + [H], 406.0
- bromo: OCN1CCOC(Br)C1, OCN1CCO[C](Br)C1 + [H], 410.7
- acetoxy: CC(=O)OC1CN(CO)CCO1, CC(=O)O[C]1CN(CO)CCO1 + [H], 414.1
- fluoro: OCN1CCOC(F)C1, OCN1CCO[C](F)C1 + [H], 414.7

Deprotonation enthalpy

substituent: molecule, product, deprotonation enthalpy (kJ/mol)
- 4-fluorophenyl: CC(CS(C)(=O)=O)OC(=O)Cc1ccc(F)cc1, CC([CH-]S(C)(=O)=O)OC(=O)Cc1ccc(F)cc1, 1479.3
- propargyl: C#CCCC(=O)OC(C)CS(C)(=O)=O, C#CCCC(=O)OC(C)[CH-]S(C)(=O)=O, 1486.9
- cyclobutyl: CC(CS(C)(=O)=O)OC(=O)CC1CCC1, CC([CH-]S(C)(=O)=O)OC(=O)CC1CCC1, 1490.2
- ethyl: CCCC(=O)OC(C)CS(C)(=O)=O, CCCC(=O)OC(C)[CH-]S(C)(=O)=O, 1490.8
- trimethylsilyl: CC(CS(C)(=O)=O)OC(=O)C[Si](C)(C)C, CC([CH-]S(C)(=O)=O)OC(=O)C[Si](C)(C)C, 1499.0
- H: CC(=O)OC(C)CS(C)(=O)=O, CC(=O)OC(C)[CH-]S(C)(=O)=O, 1499.8

Proton affinity

substituent: molecule, product, proton affinity (kJ/mol)
- mercapto: CC(=O)OCNC(=O)OCS, CC(=O)OCNC(=[OH+])OCS, 852.5
- nitro: CC(=O)OCNC(=O)OC[N+](=O)[O-], CC(=O)OCNC(=[OH+])OC[N+](=O)[O-], 854.9
- cyano: CC(=O)OCNC(=O)OCC#N, CC(=O)OCNC(=[OH+])OCC#N, 862.2
- methoxycarbonyl: COC(=O)COC(=O)NCOC(C)=O, COC(=O)COC(=[OH+])NCOC(C)=O, 865.7
- trifluoromethyl: CC(=O)OCNC(=O)OCC(F)(F)F, CC(=O)OCNC(=[OH+])OCC(F)(F)F, 866.8
- fluoro: CC(=O)OCNC(=O)OCF, CC(=O)OCNC(=[OH+])OCF, 872.1
- phenyl: CC(=O)OCNC(=O)OCc1ccccc1, CC(=O)OCNC(=[OH+])OCc1ccccc1, 882.2
- chloro: CC(=O)OCNC(=O)OCCl, CC(=O)OCNC(=[OH+])OCCl, 882.5
- methylsulfonyl: CC(=O)OCNC(=O)OCS(C)(=O)=O, CC(=O)OCNC(=[OH+])OCS(C)(=O)=O, 882.8
- hydroxy: CC(=O)OCNC(=O)OCO, CC(=O)OCNC(=[OH+])OCO, 883.5
- formyl: CC(=O)OCNC(=O)OCC=O, CC(=O)OCNC(=[OH+])OCC=O, 892.0
- ethynyl: C#CCOC(=O)NCOC(C)=O, C#CCOC(=[OH+])NCOC(C)=O, 892.8
- H: COC(=O)NCOC(C)=O, COC(=[OH+])NCOC(C)=O, 894.3
- acetoxy: CC(=O)OCNC(=O)OCOC(C)=O, CC(=O)OCNC(=[OH+])OCOC(C)=O, 896.1
- carboxy: CC(=O)OCNC(=O)OCC(=O)O, CC(=O)OCNC(=[OH+])OCC(=O)O, 897.2
- methoxy: COCOC(=O)NCOC(C)=O, COCOC(=[OH+])NCOC(C)=O, 899.9
- benzyl: CC(=O)OCNC(=O)OCCc1ccccc1, CC(=O)OCNC(=[OH+])OCCc1ccccc1, 902.5
- methyl: CCOC(=O)NCOC(C)=O, CCOC(=[OH+])NCOC(C)=O, 902.7
- methylthio: CSCOC(=O)NCOC(C)=O, CSCOC(=[OH+])NCOC(C)=O, 902.9
- vinyl: C=CCOC(=O)NCOC(C)=O, C=CCOC(=[OH+])NCOC(C)=O, 903.2
- ethyl: CCCOC(=O)NCOC(C)=O, CCCOC(=[OH+])NCOC(C)=O, 904.2
- isopropyl: CC(=O)OCNC(=O)OCC(C)C, CC(=O)OCNC(=[OH+])OCC(C)C, 905.7
- tert-butyl: CC(=O)OCNC(=O)OCC(C)(C)C, CC(=O)OCNC(=[OH+])OCC(C)(C)C, 906.7
- cyclopropyl: CC(=O)OCNC(=O)OCC1CC1, CC(=O)OCNC(=[OH+])OCC1CC1, 906.8
- hydroxymethyl: CC(=O)OCNC(=O)OCCO, CC(=O)OCNC(=[OH+])OCCO, 907.1
- acetyl: CC(=O)COC(=O)NCOC(C)=O, CC(=O)COC(=[OH+])NCOC(C)=O, 909.8
- amino: CC(=O)OCNC(=O)OCN, CC(=O)OCNC(=[OH+])OCN, 911.7
- carbamoyl: CC(=O)OCNC(=O)OCC(N)=O, CC(=O)OCNC(=[OH+])OCC(N)=O, 916.8
- acetamido: CC(=O)NCOC(=O)NCOC(C)=O, CC(=O)NCOC(=[OH+])NCOC(C)=O, 923.2